Heats of reaction (computed, isolated molecules, 298.15 K, from a machine-learned potential, ±0.9 kcal/mol)

| reaction | type | heat of reaction (kcal/mol) | ΔG (kcal/mol) |
| --- | --- | --- | --- |
| CC(=O)Nc1cccc(CCC(=O)O)c1 + chlorine (ClCl) → CC(=O)Nc1ccc(Cl)c(CCC(=O)O)c1 + hydrogen chloride (Cl) | chlorination of the aromatic ring | -30.3 | -30.2 |
| CC(=O)Nc1cccc(CCC(=O)O)c1 + nitric acid (O[N+](=O)[O-]) → CC(=O)Nc1cc(CCC(=O)O)ccc1[N+](=O)[O-] + water (O) | nitration of the aromatic ring with nitric acid | -31.1 | -29.8 |
| CC(=O)Nc1cccc(CCC(=O)O)c1 + methane (C) → ethane (CC) + O=CNc1cccc(CCC(=O)O)c1 | exchange of groups with methane | 8.4 | 7.6 |
| CC(=O)Nc1cccc(CCC(=O)O)c1 + methane (C) → CCCc1cccc(NC(C)=O)c1 + formic acid (O=CO) | exchange of groups with methane | 10.2 | 7.0 |
| CC(=O)Nc1cccc(CCC(=O)O)c1 + chlorine (ClCl) → CC(=O)Nc1cccc(C(Cl)CC(=O)O)c1 + hydrogen chloride (Cl) | chlorination of a saturated carbon | -28.2 | -28.2 |
| CC(=O)Nc1cccc(CCC(=O)O)c1 → CCc1cccc(NC(C)=O)c1 + carbon dioxide (O=C=O) | loss of carbon dioxide | -6.0 | -17.9 |
| CC(=O)Nc1cccc(CCC(=O)O)c1 + chlorine (ClCl) → CC(=O)Nc1cc(Cl)cc(CCC(=O)O)c1 + hydrogen chloride (Cl) | chlorination of the aromatic ring | -29.6 | -29.6 |
| CC(=O)Nc1cccc(CCC(=O)O)c1 + water (O) → acetic acid (CC(=O)O) + Nc1cccc(CCC(=O)O)c1 | hydrolysis of the C(=O)-N bond | 1.7 | -0.5 |
| CC(=O)Nc1cccc(CCC(C)(C)C)c1 + water (O) → acetic acid (CC(=O)O) + CC(C)(C)CCc1cccc(N)c1 | hydrolysis of the C(=O)-N bond | 1.6 | 0.0 |
| CC(=O)Nc1cccc(CCC(C)(C)C)c1 + chlorine (ClCl) → CC(=O)Nc1cc(Cl)cc(CCC(C)(C)C)c1 + hydrogen chloride (Cl) | chlorination of the aromatic ring | -29.6 | -29.0 |
| CC(=O)Nc1cccc(CCC(C)(C)C)c1 + nitric acid (O[N+](=O)[O-]) → CC(=O)Nc1cccc(CCC(C)(C)C)c1[N+](=O)[O-] + water (O) | nitration of the aromatic ring with nitric acid | -28.5 | -26.2 |
| CC(=O)Nc1cccc(CCC(C)(C)C)c1 + chlorine (ClCl) → CC(=O)Nc1ccc(Cl)c(CCC(C)(C)C)c1 + hydrogen chloride (Cl) | chlorination of the aromatic ring | -30.0 | -29.2 |
| CC(=O)Nc1cccc(CCC(C)(C)C)c1 + methane (C) → CC(=O)Nc1cccc(C)c1 + CCC(C)(C)C | exchange of groups with methane | 3.3 | -0.3 |
| CC(=O)Nc1cccc(CCC(C)(C)C)c1 + methane (C) → isobutane (CC(C)C) + CCCc1cccc(NC(C)=O)c1 | exchange of groups with methane | 4.5 | 1.8 |
| CC(=O)Nc1cccc(CCC(C)(C)C)c1 + chlorine (ClCl) → CC(=O)Nc1cccc(CCC(C)(C)CCl)c1 + hydrogen chloride (Cl) | chlorination of a saturated carbon | -29.4 | -28.4 |
| CC(=O)Nc1cccc(CCC(C)(C)C)c1 + nitric acid (O[N+](=O)[O-]) → CC(=O)Nc1cc(CCC(C)(C)C)ccc1[N+](=O)[O-] + water (O) | nitration of the aromatic ring with nitric acid | -31.6 | -29.6 |
| CC(=O)Nc1cccc(CCC(C)C)c1 + chlorine (ClCl) → CC(=O)Nc1cccc(CCC(C)CCl)c1 + hydrogen chloride (Cl) | chlorination of a saturated carbon | -29.1 | -28.1 |
| CC(=O)Nc1cccc(CCC(C)C)c1 + water (O) → acetic acid (CC(=O)O) + CC(C)CCc1cccc(N)c1 | hydrolysis of the C(=O)-N bond | 1.7 | 0.0 |
| CC(=O)Nc1cccc(CCC(C)C)c1 + methane (C) → ethane (CC) + CC(C)CCc1cccc(NC=O)c1 | exchange of groups with methane | 8.6 | 8.3 |
| CC(=O)Nc1cccc(CCC(C)C)c1 + nitric acid (O[N+](=O)[O-]) → CC(=O)Nc1cc(CCC(C)C)cc([N+](=O)[O-])c1 + water (O) | nitration of the aromatic ring with nitric acid | -31.1 | -29.5 |
| CC(=O)Nc1cccc(CCC(C)C)c1 + chlorine (ClCl) → CC(=O)Nc1cc(Cl)cc(CCC(C)C)c1 + hydrogen chloride (Cl) | chlorination of the aromatic ring | -29.6 | -28.9 |
| CC(=O)Nc1cccc(CCC(C)C)c1 + nitric acid (O[N+](=O)[O-]) → CC(=O)Nc1cccc(CCC(C)C)c1[N+](=O)[O-] + water (O) | nitration of the aromatic ring with nitric acid | -28.0 | -25.9 |
| CC(=O)Nc1cccc(CCC(C)C)c1 + chlorine (ClCl) → CC(=O)Nc1cccc(C(Cl)CC(C)C)c1 + hydrogen chloride (Cl) | chlorination of a saturated carbon | -30.3 | -29.6 |